Bond strengths (computed, gas phase, 298.15 K, some bonds left out, from a machine-learned potential, ±2 kJ/mol):

CCCCO[N+](=O)[O-]

{"bond": "C-H", "radicals_formed": "[CH2]CCCO[N+](=O)[O-] + hydrogen atom, [H]", "bond_dissociation_enthalpy_kj_per_mol": 424.5}
{"bond": "C-H", "radicals_formed": "CC[CH]CO[N+](=O)[O-] + hydrogen atom, [H]", "bond_dissociation_enthalpy_kj_per_mol": 416.2}
{"bond": "C-H", "radicals_formed": "C[CH]CCO[N+](=O)[O-] + hydrogen atom, [H]", "bond_dissociation_enthalpy_kj_per_mol": 414.8}
{"bond": "C-C", "radicals_formed": "[CH2]CC + [CH2]O[N+](=O)[O-]", "bond_dissociation_enthalpy_kj_per_mol": 378.5}
{"bond": "C-C", "radicals_formed": "methyl radical, [CH3] + [CH2]CCO[N+](=O)[O-]", "bond_dissociation_enthalpy_kj_per_mol": 376.5}
{"bond": "C-C", "radicals_formed": "ethyl radical, [CH2]C + [CH2]CO[N+](=O)[O-]", "bond_dissociation_enthalpy_kj_per_mol": 376.0}
{"bond": "C-O", "radicals_formed": "[CH2]CCC + [O][N+](=O)[O-]", "bond_dissociation_enthalpy_kj_per_mol": 349.8}
{"bond": "N-O", "radicals_formed": "CCCC[O] + O=[N+][O-]", "bond_dissociation_enthalpy_kj_per_mol": 174.6}

CN(C)CCO[N+](=O)[O-]

{"bond": "C-H", "radicals_formed": "[CH2]N(C)CCO[N+](=O)[O-] + hydrogen atom, [H]", "bond_dissociation_enthalpy_kj_per_mol": 389.2}
{"bond": "C-H", "radicals_formed": "CN(C)[CH]CO[N+](=O)[O-] + hydrogen atom, [H]", "bond_dissociation_enthalpy_kj_per_mol": 374.0}
{"bond": "C-O", "radicals_formed": "[CH2]CN(C)C + [O][N+](=O)[O-]", "bond_dissociation_enthalpy_kj_per_mol": 345.8}
{"bond": "C-C", "radicals_formed": "[CH2]N(C)C + [CH2]O[N+](=O)[O-]", "bond_dissociation_enthalpy_kj_per_mol": 341.3}
{"bond": "C-N", "radicals_formed": "C[N]C + [CH2]CO[N+](=O)[O-]", "bond_dissociation_enthalpy_kj_per_mol": 333.6}
{"bond": "C-N", "radicals_formed": "methyl radical, [CH3] + C[N]CCO[N+](=O)[O-]", "bond_dissociation_enthalpy_kj_per_mol": 328.3}
{"bond": "N-O", "radicals_formed": "CN(C)CC[O] + O=[N+][O-]", "bond_dissociation_enthalpy_kj_per_mol": 164.4}

COCC(C)O[N+](=O)[O-]

{"bond": "C-H", "radicals_formed": "[CH2]C(COC)O[N+](=O)[O-] + hydrogen atom, [H]", "bond_dissociation_enthalpy_kj_per_mol": 431.8}
{"bond": "C-H", "radicals_formed": "[CH2]OCC(C)O[N+](=O)[O-] + hydrogen atom, [H]", "bond_dissociation_enthalpy_kj_per_mol": 405.4}
{"bond": "C-H", "radicals_formed": "CO[CH]C(C)O[N+](=O)[O-] + hydrogen atom, [H]", "bond_dissociation_enthalpy_kj_per_mol": 393.4}
{"bond": "C-O", "radicals_formed": "methoxy radical, C[O] + [CH2]C(C)O[N+](=O)[O-]", "bond_dissociation_enthalpy_kj_per_mol": 357.4}
{"bond": "C-O", "radicals_formed": "methyl radical, [CH3] + CC(C[O])O[N+](=O)[O-]", "bond_dissociation_enthalpy_kj_per_mol": 351.9}
{"bond": "C-O", "radicals_formed": "C[CH]COC + [O][N+](=O)[O-]", "bond_dissociation_enthalpy_kj_per_mol": 351.2}
{"bond": "N-O", "radicals_formed": "COCC(C)[O] + O=[N+][O-]", "bond_dissociation_enthalpy_kj_per_mol": 171.0}